Reaction thermochemistry, computed (isolated molecules, 298.15 K, ±0.4 to 1.1 kcal/mol):

| reaction | type | reaction enthalpy (kcal/mol) | Gibbs energy of reaction (kcal/mol) |
| --- | --- | --- | --- |
| CCC(=O)C(=O)c1ccc(C(F)(F)F)cc1 + chlorine (ClCl) ⇌ CCC(=O)C(=O)c1ccc(C(F)(F)F)c(Cl)c1 + hydrogen chloride (Cl) | chlorination of the aromatic ring | -25.5 | -24.7 |
| CCC(=O)C(=O)c1ccc(C(F)(F)F)cc1 + nitric acid (O[N+](=O)[O-]) ⇌ CCC(=O)C(=O)c1ccc(C(F)(F)F)cc1[N+](=O)[O-] + water (O) | nitration of the aromatic ring with nitric acid | -26.4 | -24.3 |
| COC(=O)c1nc(OC)co1 + water (O) ⇌ methanol (CO) + COc1coc(C(=O)O)n1 | hydrolysis of the C(=O)-O bond | 4.9 | 4.4 |
| COC(=O)c1nc(OC)co1 + chlorine (ClCl) ⇌ COC(=O)c1nc(OCCl)co1 + hydrogen chloride (Cl) | chlorination of a saturated carbon | -29.7 | -28.7 |
| CC(=O)c1csc(S)n1 + nitric acid (O[N+](=O)[O-]) ⇌ CC(=O)c1nc(S)sc1[N+](=O)[O-] + water (O) | nitration of the aromatic ring with nitric acid | -14.9 | -13.8 |
| CC(=O)c1csc(S)n1 + chlorine (ClCl) ⇌ O=C(CCl)c1csc(S)n1 + hydrogen chloride (Cl) | chlorination of a saturated carbon | -24.1 | -23.4 |
| FC(F)(F)C1CCSC1 + hydrogen peroxide (OO) ⇌ O=S1CCC(C(F)(F)F)C1 + water (O) | oxidation of the sulfur atom with hydrogen peroxide | -51.8 | -50.1 |
| FC(F)(F)C1CCSC1 + methane (C) ⇌ CC1CCSC1 + fluoroform (FC(F)F) | exchange of groups with methane | 8.2 | 6.6 |
| Cc1csc(Br)n1 + hydrogen chloride (Cl) ⇌ Cc1csc(Cl)n1 + hydrogen bromide (Br) | exchange of bromine for chlorine | 1.1 | 1.2 |
| Cc1csc(Br)n1 + nitric acid (O[N+](=O)[O-]) ⇌ Cc1nc(Br)sc1[N+](=O)[O-] + water (O) | nitration of the aromatic ring with nitric acid | -23.9 | -22.7 |
| O=C1CCC1S + water (O) ⇌ OC1(O)CCC1S | hydration of the carbonyl group | -8.3 | 4.3 |
| O=C1CCC1S + hydrogen ([H][H]) ⇌ OC1CCC1S | hydrogenation of the C=O bond | -16.0 | -6.0 |
| NCc1ccc(Cc2ccccc2)c(O)c1 + nitric acid (O[N+](=O)[O-]) ⇌ NCc1ccc(Cc2ccccc2[N+](=O)[O-])c(O)c1 + water (O) | nitration of the aromatic ring with nitric acid | -29.4 | -27.1 |
| NCc1ccc(Cc2ccccc2)c(O)c1 + methane (C) ⇌ Cc1ccc(CN)cc1O + toluene (Cc1ccccc1) | exchange of groups with methane | 3.2 | -0.3 |
| CCC1CCC(C)C(NC(=O)Nc2noc(P(C)C)n2)C1 + chlorine (ClCl) ⇌ CCC1CCC(CCl)C(NC(=O)Nc2noc(P(C)C)n2)C1 + hydrogen chloride (Cl) | chlorination of a saturated carbon | -24.9 | -24.1 |
| CCC1CCC(C)C(NC(=O)Nc2noc(P(C)C)n2)C1 + chlorine (ClCl) ⇌ CC1CCC(CCCl)CC1NC(=O)Nc1noc(P(C)C)n1 + hydrogen chloride (Cl) | chlorination of a saturated carbon | -23.8 | -22.9 |
| O=C(O)CNC(=O)NCCl + chlorine (ClCl) ⇌ O=C(NCCl)NC(Cl)C(=O)O + hydrogen chloride (Cl) | chlorination of a saturated carbon | -24.7 | -23.5 |
| O=C(O)CNC(=O)NCCl + methanol (CO) ⇌ COC(=O)CNC(=O)NCCl + water (O) | esterification with methanol | -5.4 | -3.9 |
| C[N+](C)([O-])CCc1ccncc1 + nitric acid (O[N+](=O)[O-]) ⇌ C[N+](C)([O-])CCc1ccncc1[N+](=O)[O-] + water (O) | nitration of the aromatic ring with nitric acid | -28.0 | -26.1 |
| C[N+](C)([O-])CCc1ccncc1 + chlorine (ClCl) ⇌ C[N+](C)([O-])CCc1ccncc1Cl + hydrogen chloride (Cl) | chlorination of the aromatic ring | -29.7 | -28.9 |
| COC(CO)CC(F)F ⇌ COC(C=O)CC(F)F + hydrogen ([H][H]) | loss of hydrogen from the alcohol | 20.5 | 11.5 |
| COC(CO)CC(F)F + methane (C) ⇌ CCC(F)F + COCCO | exchange of groups with methane | 5.1 | 3.0 |
| CC(=O)ON=C[SiH3] + hydrogen ([H][H]) ⇌ CC(=O)ONC[SiH3] | hydrogenation of the C=N bond | -19.7 | -12.0 |
| CC(=O)ON=C[SiH3] + chlorine (ClCl) ⇌ O=C(CCl)ON=C[SiH3] + hydrogen chloride (Cl) | chlorination of a saturated carbon | -22.0 | -21.3 |